**Reaction energies (computed, isolated molecules, 298.15 K, ±0.6 kcal/mol)**

| reaction | reaction enthalpy (kcal/mol) | ΔG (kcal/mol) |
| --- | --- | --- |
| Clc1nccs1 + O[N+](=O)[O-] → O=[N+]([O-])c1cnc(Cl)s1 + O | -23.1 | -21.8 |
| FC(F)(F)c1cscn1 + ClCl → FC(F)(F)c1csc(Cl)n1 + Cl | -26.0 | -25.4 |